**Effects of one substituent (computed, gas phase, 298.15 K, ±2 kJ/mol)**

Bond dissociation enthalpy:

substituent: molecule | product | bond dissociation enthalpy (kJ/mol)
hydroxy: [N-]=[N+]=NC(=O)c1cccc(CO)c1 | [N-]=[N+]=NC(=O)c1cccc([CH]O)c1 + [H] | 347
ethyl: CCCc1cccc(C(=O)N=[N+]=[N-])c1 | CC[CH]c1cccc(C(=O)N=[N+]=[N-])c1 + [H] | 369
isopropyl: CC(C)Cc1cccc(C(=O)N=[N+]=[N-])c1 | CC(C)[CH]c1cccc(C(=O)N=[N+]=[N-])c1 + [H] | 372
hydroxymethyl: [N-]=[N+]=NC(=O)c1cccc(CCO)c1 | [N-]=[N+]=NC(=O)c1cccc([CH]CO)c1 + [H] | 380
methylsulfonyl: CS(=O)(=O)Cc1cccc(C(=O)N=[N+]=[N-])c1 | CS(=O)(=O)[CH]c1cccc(C(=O)N=[N+]=[N-])c1 + [H] | 388

Deprotonation enthalpy:

substituent: molecule | product | deprotonation enthalpy (kJ/mol)
nitro: CS(=O)(=O)CC(=O)NC[N+](=O)[O-] | CS(=O)(=O)CC(=O)N[CH-][N+](=O)[O-] | 1425
formyl: CS(=O)(=O)CC(=O)NCC=O | CS(=O)(=O)CC(=O)N[CH-]C=O | 1439
acetyl: CC(=O)CNC(=O)CS(C)(=O)=O | CC(=O)[CH-]NC(=O)CS(C)(=O)=O | 1452
cyano: CS(=O)(=O)CC(=O)NCC#N | CS(=O)(=O)CC(=O)N[CH-]C#N | 1473
methoxycarbonyl: COC(=O)CNC(=O)CS(C)(=O)=O | COC(=O)[CH-]NC(=O)CS(C)(=O)=O | 1474